Bond dissociation enthalpy by substituent (computed, gas phase, 298.15 K, ±0.5 kcal/mol):

substituent,molecule,product,bond dissociation enthalpy (kcal/mol)
hydroxymethyl,O=C(O)CCCCCO,O=C(O)[CH]CCCCO + [H],92.2
carboxy,O=C(O)CCCCC(=O)O,O=C(O)[CH]CCCC(=O)O + [H],93.0
carbamoyl,NC(=O)CCCCC(=O)O,NC(=O)CCC[CH]C(=O)O + [H],93.0
cyano,N#CCCCCC(=O)O,N#CCCC[CH]C(=O)O + [H],94.0
aminomethyl,NCCCCCC(=O)O,NCCCC[CH]C(=O)O + [H],94.0
mercapto,O=C(O)CCCCS,O=C(O)[CH]CCCS + [H],94.1
fluoro,O=C(O)CCCCF,O=C(O)[CH]CCCF + [H],94.3
bromo,O=C(O)CCCCBr,O=C(O)[CH]CCCBr + [H],94.4
methyl,CCCCCC(=O)O,CCCC[CH]C(=O)O + [H],94.4
ethynyl,C#CCCCCC(=O)O,C#CCCC[CH]C(=O)O + [H],94.5
acetoxy,CC(=O)OCCCCC(=O)O,CC(=O)OCCC[CH]C(=O)O + [H],94.6
nitro,O=C(O)CCCC[N+](=O)[O-],O=C(O)[CH]CCC[N+](=O)[O-] + [H],94.6

substituent,molecule,product,bond dissociation enthalpy (kcal/mol)
acetyl,CC(=O)N1CCC(Br)CC1=O,CC(=O)N1CCC(Br)[CH]C1=O + [H],91.3
carbamoyl,NC(=O)N1CCC(Br)CC1=O,NC(=O)N1CCC(Br)[CH]C1=O + [H],91.3
carboxy,O=C(O)N1CCC(Br)CC1=O,O=C(O)N1CCC(Br)[CH]C1=O + [H],91.7
mercapto,O=C1CC(Br)CCN1S,O=C1[CH]C(Br)CCN1S + [H],92.0
methylsulfonyl,CS(=O)(=O)N1CCC(Br)CC1=O,CS(=O)(=O)N1CCC(Br)[CH]C1=O + [H],92.1
trifluoromethyl,O=C1CC(Br)CCN1C(F)(F)F,O=C1[CH]C(Br)CCN1C(F)(F)F + [H],92.3
hydroxymethyl,O=C1CC(Br)CCN1CO,O=C1[CH]C(Br)CCN1CO + [H],92.5
hydroxy,O=C1CC(Br)CCN1O,O=C1[CH]C(Br)CCN1O + [H],92.6
amino,NN1CCC(Br)CC1=O,NN1CCC(Br)[CH]C1=O + [H],92.7
bromo,O=C1CC(Br)CCN1Br,O=C1[CH]C(Br)CCN1Br + [H],92.9
chloro,O=C1CC(Br)CCN1Cl,O=C1[CH]C(Br)CCN1Cl + [H],93.0
fluoro,O=C1CC(Br)CCN1F,O=C1[CH]C(Br)CCN1F + [H],93.5

substituent,molecule,product,bond dissociation enthalpy (kcal/mol)
ethyl,CCC[SiH2]c1ccc(C(F)(F)F)cc1,CCC[SiH]c1ccc(C(F)(F)F)cc1 + [H],91.2
vinyl,C=CC[SiH2]c1ccc(C(F)(F)F)cc1,C=CC[SiH]c1ccc(C(F)(F)F)cc1 + [H],91.4
H,C[SiH2]c1ccc(C(F)(F)F)cc1,C[SiH]c1ccc(C(F)(F)F)cc1 + [H],91.4
allyl,C=CCC[SiH2]c1ccc(C(F)(F)F)cc1,C=CCC[SiH]c1ccc(C(F)(F)F)cc1 + [H],91.5
chloromethyl,FC(F)(F)c1ccc([SiH2]CCCl)cc1,FC(F)(F)c1ccc([SiH]CCCl)cc1 + [H],91.5
aminomethyl,NCC[SiH2]c1ccc(C(F)(F)F)cc1,NCC[SiH]c1ccc(C(F)(F)F)cc1 + [H],92.4